**Calculated reaction energies (gas phase, 298.15 K, ±0.7 kcal/mol)**

reaction	type	ΔH (kcal/mol)
CC(C)c1cccc(C(=O)CN(C)C)c1 + O ⇌ CC(C)c1cccc(C(O)(O)CN(C)C)c1	hydration of the carbonyl group	-6.8
CC(C)c1cccc(C(=O)CN(C)C)c1 + CO ⇌ COC(O)(CN(C)C)c1cccc(C(C)C)c1	addition of methanol to the carbonyl group	-11.3
CC(C)c1cccc(C(=O)CN(C)C)c1 + C ⇌ CC(C)c1cccc(C=O)c1 + CCN(C)C	exchange of groups with methane	7.3
CC(C)c1cccc(C(=O)CN(C)C)c1 + NO ⇌ CC(C)c1cccc(C(CN(C)C)=NO)c1 + O	oxime formation	-10.0
CC(C)c1cccc(C(=O)CN(C)C)c1 + O[N+](=O)[O-] ⇌ CC(C)c1cc(C(=O)CN(C)C)ccc1[N+](=O)[O-] + O	nitration of the aromatic ring with nitric acid	-27.2
CC(C)c1cccc(C(=O)CN(C)C)c1 + [H][H] ⇌ CC(C)c1cccc(C(O)CN(C)C)c1	hydrogenation of the C=O bond	-15.8
CC(C)c1cccc(C(=O)CN(C)C)c1 + C#N ⇌ CC(C)c1cccc(C(O)(C#N)CN(C)C)c1	addition of hydrogen cyanide to the carbonyl group	-11.4
CC(C)c1cccc(C(=O)CN(C)C)c1 + O[N+](=O)[O-] ⇌ CC(C)c1cccc(C(=O)CN(C)C)c1[N+](=O)[O-] + O	nitration of the aromatic ring with nitric acid	-25.5
C=Cn1ncnn1 + O ⇌ CC(O)n1ncnn1	addition of water to the C=C bond	-14.2
C=Cn1ncnn1 + Br ⇌ BrCCn1ncnn1	addition of hydrogen bromide to the C=C bond	-15.2
C=Cn1ncnn1 + [H][H] ⇌ CCn1ncnn1	hydrogenation of the C=C bond	-31.1
C=Cn1ncnn1 + Cl ⇌ ClCCn1ncnn1	addition of hydrogen chloride to the C=C bond	-12.9
C=Cn1ncnn1 + ClCl ⇌ C=Cn1nnc(Cl)n1 + Cl	chlorination of the aromatic ring	-25.1
C=Cn1ncnn1 + BrBr ⇌ BrCC(Br)n1ncnn1	addition of bromine to the C=C bond	-23.7
C=Cn1ncnn1 + Cl ⇌ CC(Cl)n1ncnn1	addition of hydrogen chloride to the C=C bond	-13.7
C=Cn1ncnn1 + C=CC=C ⇌ C1=CCC(n2ncnn2)CC1	Diels-Alder reaction with 1,3-butadiene	-41.0